Isomers (calculated, isolated molecules, 298.15 K, machine-learned potential, ±0.3 kcal/mol):

C13H22S:

isomer: enthalpy above the lowest of these (kcal/mol)
C=C[C@@H](S/C=C\C(C)(C)C)C1CCC1: 2.6
C=C[C@@H](S/C=C/C(C)(C)C)C1CCC1: 0.0

C14H20N2Si:

CN(/C=C\[Si](C)(C)C)Cc1ccc(C#N)cc1: 5.2
CN(/C=C/[Si](C)(C)C)Cc1ccc(C#N)cc1: 0.0